**Calculated vibrations (isolated molecules, harmonic)**

C=C/C=C(/O)CC=C, C7H10O

Harmonic vibrations (cm^-1): 55, 88, 132, 184, 217, 255, 335, 422, 432, 479, 516, 567, 671, 683, 860, 883, 905, 919, 951, 959, 995, 1011, 1029, 1116, 1184, 1224, 1260, 1280, 1302, 1324, 1339, 1394, 1454, 1473, 1479, 1654, 1687, 1734, 3037, 3122, 3141, 3149, 3159, 3164, 3172, 3238, 3246, 3778
Zero-point energy: 4.132 eV
Entropy at 298.15 K (vibrations below 60 cm^-1 counted as 60): 388.0 J/(mol K)
Rotational constants (GHz): 4.891, 0.984, 0.854

N#CC/C=C\C(=O)CCl, C6H6ClNO

Harmonic vibrations (cm^-1): 16, 51, 83, 115, 171, 205, 312, 351, 372, 436, 526, 599, 676, 740, 802, 852, 928, 943, 981, 1013, 1047, 1134, 1232, 1234, 1257, 1285, 1317, 1433, 1451, 1471, 1668, 1744, 2303, 3072, 3088, 3106, 3177, 3179, 3202
Zero-point energy: 2.949 eV
Entropy at 298.15 K (vibrations below 60 cm^-1 counted as 60): 412.3 J/(mol K)
Rotational constants (GHz): 4.331, 0.513, 0.476

CC[C@@]1(N)CCCc2ccc(O)c(NC)c2[C@@H]1Br, C14H21BrN2O

Harmonic vibrations (cm^-1): 47, 61, 78, 90, 141, 144, 159, 175, 195, 199, 204, 226, 241, 268, 277, 332, 348, 355, 370, 394, 411, 422, 431, 476, 504, 538, 563, 576, 608, 651, 674, 698, 724, 743, 767, 784, 803, 818, 838, 841, 848, 870, 915, 944, 954, 968, 1016, 1023, 1042, 1062, 1073, 1081, 1093, 1142, 1153, 1162, 1167, 1183, 1199, 1212, 1232, 1263, 1269, 1288, 1295, 1302, 1311, 1337, 1349, 1359, 1380, 1389, 1396, 1407, 1413, 1448, 1462, 1484, 1492, 1495, 1499, 1505, 1511, 1516, 1522, 1524, 1533, 1645, 1653, 1656, 3029, 3031, 3034, 3041, 3044, 3046, 3075, 3078, 3094, 3104, 3106, 3117, 3132, 3137, 3140, 3178, 3209, 3480, 3573, 3576, 3678
Zero-point energy: 9.182 eV
Entropy at 298.15 K (vibrations below 60 cm^-1 counted as 60): 558.9 J/(mol K)
Rotational constants (GHz): 0.440, 0.315, 0.225

CC[C@@]1(N)CCCc2ccc(O)c(NC)c2[C@H]1Br, C14H21BrN2O

Harmonic vibrations (cm^-1): 49, 57, 81, 100, 116, 133, 150, 160, 191, 203, 214, 225, 253, 266, 288, 317, 332, 359, 362, 380, 392, 401, 450, 476, 490, 501, 553, 566, 601, 657, 682, 695, 725, 753, 769, 796, 812, 834, 852, 862, 872, 893, 914, 942, 960, 974, 1004, 1025, 1051, 1073, 1083, 1089, 1103, 1153, 1162, 1168, 1180, 1191, 1211, 1230, 1237, 1244, 1268, 1280, 1297, 1309, 1318, 1354, 1368, 1382, 1382, 1386, 1396, 1413, 1417, 1443, 1464, 1476, 1485, 1491, 1497, 1498, 1506, 1510, 1521, 1528, 1533, 1645, 1647, 1656, 3008, 3016, 3023, 3026, 3038, 3039, 3063, 3073, 3086, 3087, 3092, 3110, 3122, 3131, 3175, 3183, 3208, 3483, 3535, 3572, 3626
Zero-point energy: 9.177 eV
Entropy at 298.15 K (vibrations below 60 cm^-1 counted as 60): 561.6 J/(mol K)
Rotational constants (GHz): 0.452, 0.290, 0.257